Relaxed molecules, calculated positions (Å). Atoms in the order of the SMILES, hydrogens last

CC(C)N(CC#N)C(=O)O

atom	x (Å)	y (Å)	z (Å)
C1	0.203	-1.487	1.256
C2	0.376	-0.827	-0.102
C3	-0.721	-1.247	-1.074
N4	0.454	0.639	0.037
C5	-0.310	1.338	1.045
C6	-1.767	1.250	0.837
N7	-2.910	1.159	0.689
C8	1.064	1.421	-0.895
O9	1.084	2.632	-0.894
O10	1.687	0.685	-1.843
H11	0.271	-2.566	1.131
H12	0.981	-1.177	1.953
H13	-0.773	-1.270	1.692
H14	1.338	-1.133	-0.507
H15	-0.697	-2.329	-1.207
H16	-1.704	-0.971	-0.698
H17	-0.572	-0.780	-2.044
H18	-0.019	2.384	1.010
H19	-0.087	0.946	2.035
H20	2.100	1.334	-2.424

Double bond: C8=O9
Triple bond: C6#N7

Angles: C1–C2–C3 112°, C1–C2–N4 111°, C3–C2–N4 112°, C2–N4–C5 121°, C2–N4–C8 122°, C5–N4–C8 116°, N4–C5–C6 113°, C5–C6–N7 179°, N4–C8–O9 126°, N4–C8–O10 112°, O9–C8–O10 122°

CC(=O)OCC(=O)OO[N+](=O)[O-]

atom	x (Å)	y (Å)	z (Å)
C1	-2.136	1.535	2.005
C2	-1.349	0.399	1.438
O3	-0.617	-0.340	2.039
O4	-1.554	0.283	0.099
C5	-0.791	-0.740	-0.503
C6	0.677	-0.373	-0.506
O7	1.164	0.693	-0.333
O8	1.381	-1.525	-0.819
O9	2.758	-1.260	-0.869
N10	3.080	-0.662	-2.199
O11	4.247	-0.456	-2.267
O12	2.171	-0.496	-2.946
H13	-3.188	1.418	1.759
H14	-1.789	2.464	1.557
H15	-1.998	1.565	3.079
H16	-0.928	-1.696	-0.002
H17	-1.127	-0.810	-1.534

Double bonds: C2=O3, C6=O7, N10=O11

Angles: C1–C2–O3 127°, C1–C2–O4 111°, O3–C2–O4 122°, C2–O4–C5 114°, O4–C5–C6 110°, C5–C6–O7 128°, C5–C6–O8 107°, O7–C6–O8 125°, C6–O8–O9 110°, O8–O9–N10 109°, O9–N10–O11 109°, O9–N10–O12 117°, O11–N10–O12 134°

O=[N+]([O-])c1ccc(NC(=S)NC(F)F)cc1

atom	x (Å)	y (Å)	z (Å)
O1	0.048	1.320	4.456
N2	-0.914	0.777	3.933
O3	-2.016	0.655	4.447
C4	-0.732	0.230	2.584
C5	-1.806	-0.385	1.960
C6	-1.634	-0.885	0.679
C7	-0.395	-0.781	0.041
N8	-0.262	-1.347	-1.239
C9	0.415	-0.886	-2.331
S10	0.539	-1.822	-3.688
N11	0.942	0.363	-2.201
C12	1.611	1.024	-3.254
F13	2.548	1.833	-2.707
F14	0.769	1.834	-3.935
C15	0.681	-0.182	0.703
C16	0.507	0.340	1.977
H17	-2.754	-0.455	2.469
H18	-2.461	-1.351	0.164
H19	-0.765	-2.198	-1.428
H20	0.641	0.950	-1.437
H21	2.059	0.312	-3.938
H22	1.654	-0.149	0.238
H23	1.323	0.805	2.507

Double bonds: O1=N2, C9=S10
Aromatic bonds: C4:C5, C4:C16, C5:C6, C6:C7, C7:C15, C15:C16

Angles: O1–N2–O3 125°, O1–N2–C4 117°, O3–N2–C4 117°, N2–C4–C5 119°, N2–C4–C16 119°, C5–C4–C16 122°, C4–C5–C6 119°, C5–C6–C7 120°, C6–C7–N8 118°, C6–C7–C15 120°, N8–C7–C15 122°, C7–N8–C9 130°, N8–C9–S10 120°, N8–C9–N11 115°, S10–C9–N11 125°, C9–N11–C12 123°, N11–C12–F13 108°, N11–C12–F14 111°, F13–C12–F14 106°, C7–C15–C16 120°, C4–C16–C15 119°

O=C[C@H](Cl)COC(F)(F)F

atom	x (Å)	y (Å)	z (Å)
O1	1.415	2.421	0.552
C2	1.964	1.510	-0.010
C3	1.297	0.169	-0.248
Cl4	1.572	-0.257	-1.956
C5	-0.169	0.205	0.091
O6	-0.637	-1.144	0.034
C7	-1.957	-1.289	0.227
F8	-2.238	-2.576	0.206
F9	-2.679	-0.682	-0.718
F10	-2.357	-0.786	1.399
H11	2.992	1.591	-0.397
H12	1.803	-0.595	0.343
H13	-0.712	0.829	-0.618
H14	-0.296	0.604	1.097

Double bond: O1=C2

Angles: O1–C2–C3 123°, C2–C3–Cl4 107°, C2–C3–C5 112°, Cl4–C3–C5 112°, C3–C5–O6 107°, C5–O6–C7 115°, O6–C7–F8 108°, O6–C7–F9 112°, O6–C7–F10 112°, F8–C7–F9 109°, F8–C7–F10 109°, F9–C7–F10 107°